# Calculated effects of one substituent (gas phase, 298.15 K, ±2 kJ/mol)

## Deprotonation enthalpy

substituent: molecule, product, deprotonation enthalpy (kJ/mol)
fluoro: CCC(N)CF, CCC([NH-])CF, 1623.4
acetoxy: CCC(N)COC(C)=O, CCC([NH-])COC(C)=O, 1618.2
phenyl: CCC(N)Cc1ccccc1, CCC([NH-])Cc1ccccc1, 1624.0
acetamido: CCC(N)CNC(C)=O, CCC([NH-])CNC(C)=O, 1584.7
hydroxymethyl: CCC(N)CCO, CCC([NH-])CCO, 1583.9
formyl: CCC(N)CC=O, CCC([NH-])CC=O, 1611.9
ethynyl: C#CCC(N)CC, C#CCC([NH-])CC, 1631.5
aminomethyl: CCC(N)CCN, CCC([NH-])CCN, 1614.9
vinyl: C=CCC(N)CC, C=CCC([NH-])CC, 1639.7
methyl: CCC(N)CC, CCC([NH-])CC, 1643.2
methylsulfonyl: CCC(N)CS(C)(=O)=O, CCC([NH-])CS(C)(=O)=O, 1567.9
dimethylamino: CCC(N)CN(C)C, CCC([NH-])CN(C)C, 1648.7
amino: CCC(N)CN, CCC([NH-])CN, 1626.9
benzyl: CCC(N)CCc1ccccc1, CCC([NH-])CCc1ccccc1, 1618.7
cyano: CCC(N)CC#N, CCC([NH-])CC#N, 1591.4
tert-butyl: CCC(N)CC(C)(C)C, CCC([NH-])CC(C)(C)C, 1635.6
methoxycarbonyl: CCC(N)CC(=O)OC, CCC([NH-])CC(=O)OC, 1631.7
acetyl: CCC(N)CC(C)=O, CCC([NH-])CC(C)=O, 1608.3
methoxy: CCC(N)COC, CCC([NH-])COC, 1643.9
cyclopropyl: CCC(N)CC1CC1, CCC([NH-])CC1CC1, 1638.7

## Oxidation of the C(=O)-H group with hydrogen peroxide with OO

substituent: molecule, product, reaction enthalpy (kJ/mol)
difluoromethyl: O=CN(CO)CC(F)F, O=C(O)N(CO)CC(F)F + O, -344.2
H: CN(C=O)CO, CN(CO)C(=O)O + O, -346.1
trifluoromethoxy: O=CN(CO)COC(F)(F)F, O=C(O)N(CO)COC(F)(F)F + O, -346.4
ethynyl: C#CCN(C=O)CO, C#CCN(CO)C(=O)O + O, -346.1
trifluoromethyl: O=CN(CO)CC(F)(F)F, O=C(O)N(CO)CC(F)(F)F + O, -345.4
2-furyl: O=CN(CO)Cc1ccco1, O=C(O)N(CO)Cc1ccco1 + O, -341.9
methoxymethyl: COCCN(C=O)CO, COCCN(CO)C(=O)O + O, -335.1
methylsulfonyl: CS(=O)(=O)CN(C=O)CO, CS(=O)(=O)CN(CO)C(=O)O + O, -342.0

## Proton affinity

substituent: molecule, product, proton affinity (kJ/mol)
acetoxy: CC(=O)Oc1ccc2nc(C(C)=O)[nH]c2c1, CC(=O)Oc1ccc2[nH+]c(C(C)=O)[nH]c2c1, 931.5
methoxycarbonyl: COC(=O)c1ccc2nc(C(C)=O)[nH]c2c1, COC(=O)c1ccc2[nH+]c(C(C)=O)[nH]c2c1, 920.5
aminomethyl: CC(=O)c1nc2ccc(CN)cc2[nH]1, CC(=O)c1[nH]c2cc(CN)ccc2[nH+]1, 944.1
H: CC(=O)c1nc2ccccc2[nH]1, CC(=O)c1[nH]c2ccccc2[nH+]1, 928.2
amino: CC(=O)c1nc2ccc(N)cc2[nH]1, CC(=O)c1[nH]c2cc(N)ccc2[nH+]1, 948.1
phenyl: CC(=O)c1nc2ccc(-c3ccccc3)cc2[nH]1, CC(=O)c1[nH]c2cc(-c3ccccc3)ccc2[nH+]1, 936.4
trifluoromethyl: CC(=O)c1nc2ccc(C(F)(F)F)cc2[nH]1, CC(=O)c1[nH]c2cc(C(F)(F)F)ccc2[nH+]1, 901.3
vinyl: C=Cc1ccc2nc(C(C)=O)[nH]c2c1, C=Cc1ccc2[nH+]c(C(C)=O)[nH]c2c1, 931.9
chloro: CC(=O)c1nc2ccc(Cl)cc2[nH]1, CC(=O)c1[nH]c2cc(Cl)ccc2[nH+]1, 913.4
cyano: CC(=O)c1nc2ccc(C#N)cc2[nH]1, CC(=O)c1[nH]c2cc(C#N)ccc2[nH+]1, 889.2
fluoro: CC(=O)c1nc2ccc(F)cc2[nH]1, CC(=O)c1[nH]c2cc(F)ccc2[nH+]1, 913.6
cyclopropyl: CC(=O)c1nc2ccc(C3CC3)cc2[nH]1, CC(=O)c1[nH]c2cc(C3CC3)ccc2[nH+]1, 940.9
carboxy: CC(=O)c1nc2ccc(C(=O)O)cc2[nH]1, CC(=O)c1[nH]c2cc(C(=O)O)ccc2[nH+]1, 913.0
tert-butyl: CC(=O)c1nc2ccc(C(C)(C)C)cc2[nH]1, CC(=O)c1[nH]c2cc(C(C)(C)C)ccc2[nH+]1, 942.0
acetamido: CC(=O)Nc1ccc2nc(C(C)=O)[nH]c2c1, CC(=O)Nc1ccc2[nH+]c(C(C)=O)[nH]c2c1, 941.5
nitro: CC(=O)c1nc2ccc([N+](=O)[O-])cc2[nH]1, CC(=O)c1[nH]c2cc([N+](=O)[O-])ccc2[nH+]1, 887.1
ethyl: CCc1ccc2nc(C(C)=O)[nH]c2c1, CCc1ccc2[nH+]c(C(C)=O)[nH]c2c1, 938.3
methyl: CC(=O)c1nc2ccc(C)cc2[nH]1, CC(=O)c1[nH]c2cc(C)ccc2[nH+]1, 937.5
ethynyl: C#Cc1ccc2nc(C(C)=O)[nH]c2c1, C#Cc1ccc2[nH+]c(C(C)=O)[nH]c2c1, 921.4
dimethylamino: CC(=O)c1nc2ccc(N(C)C)cc2[nH]1, CC(=O)c1[nH]c2cc(N(C)C)ccc2[nH+]1, 960.9